Conformers (computed, isolated molecules, atoms numbered as in the SMILES, hydrogens last, ±0.1 kcal/mol):

N#C[C@@]1(S(N)(=O)=O)CCCCOC1:

conformer	shape	ΔE (kcal/mol)
1	C2-C3-S4-N5 53°; C3-S4-N5-H14 -103°	0.00
2	C2-C3-S4-N5 -54°; C3-S4-N5-H14 102°	0.59
3	C2-C3-S4-N5 57°; C3-S4-N5-H14 123°	0.80
4	C2-C3-S4-N5 -178°; C3-S4-N5-H14 -119°	1.59
5	C2-C3-S4-N5 176°; C3-S4-N5-H14 -112°	1.67

N#C[C@@]1(S)[C@H](CCCO)CCC[C@H]1[N+](=O)[O-]:

conformer	shape	ΔE (kcal/mol)
1	C2-C3-S4-H17 -48°; C3-C5-C6-C7 174°; C5-C6-C7-C8 -60°; C6-C7-C8-O9 78°; C7-C8-O9-H25 -179°; C2 on C3 axial; S4 on C3 equatorial; C6 on C5 axial; N14 on C13 equatorial	0.00
2	C2-C3-S4-H17 -50°; C3-C5-C6-C7 167°; C5-C6-C7-C8 -57°; C6-C7-C8-O9 81°; C7-C8-O9-H25 -174°; C2 on C3 equatorial; S4 on C3 axial; C6 on C5 equatorial; N14 on C13 axial	0.16
3	C2-C3-S4-H17 -50°; C3-C5-C6-C7 58°; C5-C6-C7-C8 167°; C6-C7-C8-O9 -63°; C7-C8-O9-H25 -69°; C2 on C3 equatorial; S4 on C3 axial; C6 on C5 equatorial; N14 on C13 axial	1.27
4	C2-C3-S4-H17 39°; C3-C5-C6-C7 168°; C5-C6-C7-C8 -58°; C6-C7-C8-O9 -55°; C7-C8-O9-H25 172°; C2 on C3 equatorial; S4 on C3 axial; C6 on C5 equatorial; N14 on C13 axial	1.29
5	C2-C3-S4-H17 174°; C3-C5-C6-C7 102°; C5-C6-C7-C8 -161°; C6-C7-C8-O9 64°; C7-C8-O9-H25 180°; C2 on C3 axial; S4 on C3 equatorial; C6 on C5 axial; N14 on C13 equatorial	2.03

N#C[C@@]1(S)C[C@@](F)(CCO)[C@@](OC(F)(F)F)(C(F)(F)F)C1:

conformer	shape	ΔE (kcal/mol)
1	C2-C3-S4-H22 176°; C5-C6-C8-C9 -65°; C6-C8-C9-O10 69°; C8-C9-O10-H29 179°; C6-C11-O12-C13 -123°	0.00
2	C2-C3-S4-H22 50°; C5-C6-C8-C9 -65°; C6-C8-C9-O10 68°; C8-C9-O10-H29 178°; C6-C11-O12-C13 -172°	1.41
3	C2-C3-S4-H22 -54°; C5-C6-C8-C9 -62°; C6-C8-C9-O10 179°; C8-C9-O10-H29 175°; C6-C11-O12-C13 -172°	3.12
4	C2-C3-S4-H22 177°; C5-C6-C8-C9 -61°; C6-C8-C9-O10 178°; C8-C9-O10-H29 70°; C6-C11-O12-C13 -173°	3.25
5	C2-C3-S4-H22 176°; C5-C6-C8-C9 35°; C6-C8-C9-O10 -73°; C8-C9-O10-H29 180°; C6-C11-O12-C13 -171°	3.66

N#C[C@@]1(S)C[C@@](F)(CCO)[C@](OC(F)(F)F)(C(F)(F)F)C1:

conformer	shape	ΔE (kcal/mol)
1	C2-C3-S4-H22 -56°; C5-C6-C8-C9 -61°; C6-C8-C9-O10 70°; C8-C9-O10-H29 177°; C6-C11-O12-C13 178°	0.00
2	C2-C3-S4-H22 176°; C5-C6-C8-C9 -59°; C6-C8-C9-O10 71°; C8-C9-O10-H29 177°; C6-C11-O12-C13 178°	0.33
3	C2-C3-S4-H22 51°; C5-C6-C8-C9 -57°; C6-C8-C9-O10 70°; C8-C9-O10-H29 75°; C6-C11-O12-C13 178°	0.61
4	C2-C3-S4-H22 -54°; C5-C6-C8-C9 68°; C6-C8-C9-O10 -63°; C8-C9-O10-H29 174°; C6-C11-O12-C13 179°	1.64
5	C2-C3-S4-H22 49°; C5-C6-C8-C9 -55°; C6-C8-C9-O10 -180°; C8-C9-O10-H29 69°; C6-C11-O12-C13 179°	1.81

N#C[C@@]1([N+](=O)[O-])C[C@H](NN)OCO1:

conformer	shape	ΔE (kcal/mol)
1	C2-C3-N4-O5 -133°; C7-C8-N9-N10 -59°; C8-N9-N10-H18 156°; C2 on C3 axial; N4 on C3 equatorial; N9 on C8 equatorial	0.00
2	C2-C3-N4-O5 -137°; C7-C8-N9-N10 -68°; C8-N9-N10-H18 -31°; C2 on C3 axial; N4 on C3 equatorial; N9 on C8 equatorial	0.71
3	C2-C3-N4-O5 86°; C7-C8-N9-N10 -176°; C8-N9-N10-H18 -85°	2.25
4	C2-C3-N4-O5 -112°; C7-C8-N9-N10 -60°; C8-N9-N10-H18 -82°	2.31
5	C2-C3-N4-O5 36°; C7-C8-N9-N10 -72°; C8-N9-N10-H18 -33°	2.92

N#C[C@@]12C[C@@]13SCC[C@@H]3C[C@H]2CN:

conformer	shape	ΔE (kcal/mol)
1	C10-C11-C12-N13 58°; C11-C12-N13-H26 -171°	0.00
2	C10-C11-C12-N13 -65°; C11-C12-N13-H26 173°	0.50
3	C10-C11-C12-N13 -67°; C11-C12-N13-H26 80°	1.35
4	C10-C11-C12-N13 -164°; C11-C12-N13-H26 -74°	1.35
5	C10-C11-C12-N13 60°; C11-C12-N13-H26 -61°	1.92